**Calculated conformers (gas phase, atoms numbered as in the SMILES, hydrogens last, ±0.4 kJ/mol)**

C=C[C@@H](CF)O/C=C\CF

{"conformer": "1", "shape": "C1-C2-C3-C4 115°; C2-C3-C4-F5 -173°; C2-C3-O6-C7 70°; C3-O6-C7-C8 -177°; C7-C8-C9-F10 116°", "relative_energy_kj_per_mol": 0.00}
{"conformer": "2", "shape": "C1-C2-C3-C4 -125°; C2-C3-C4-F5 -64°; C2-C3-O6-C7 157°; C3-O6-C7-C8 156°; C7-C8-C9-F10 -124°", "relative_energy_kj_per_mol": 2.26}
{"conformer": "3", "shape": "C1-C2-C3-C4 107°; C2-C3-C4-F5 -178°; C2-C3-O6-C7 153°; C3-O6-C7-C8 -178°; C7-C8-C9-F10 119°", "relative_energy_kj_per_mol": 2.49}
{"conformer": "4", "shape": "C1-C2-C3-C4 107°; C2-C3-C4-F5 -176°; C2-C3-O6-C7 159°; C3-O6-C7-C8 172°; C7-C8-C9-F10 -117°", "relative_energy_kj_per_mol": 2.56}
{"conformer": "5", "shape": "C1-C2-C3-C4 -125°; C2-C3-C4-F5 -64°; C2-C3-O6-C7 156°; C3-O6-C7-C8 167°; C7-C8-C9-F10 115°", "relative_energy_kj_per_mol": 3.51}

C=C[C@@H](CF)O/C=C\COC

{"conformer": "1", "shape": "C1-C2-C3-C4 117°; C2-C3-C4-F5 -174°; C2-C3-O6-C7 75°; C3-O6-C7-C8 166°; C7-C8-C9-O10 -105°", "relative_energy_kj_per_mol": 0.00}
{"conformer": "2", "shape": "C1-C2-C3-C4 116°; C2-C3-C4-F5 -174°; C2-C3-O6-C7 72°; C3-O6-C7-C8 175°; C7-C8-C9-O10 109°", "relative_energy_kj_per_mol": 0.41}
{"conformer": "3", "shape": "C1-C2-C3-C4 117°; C2-C3-C4-F5 53°; C2-C3-O6-C7 65°; C3-O6-C7-C8 -162°; C7-C8-C9-O10 135°", "relative_energy_kj_per_mol": 3.10}
{"conformer": "4", "shape": "C1-C2-C3-C4 118°; C2-C3-C4-F5 -64°; C2-C3-O6-C7 71°; C3-O6-C7-C8 167°; C7-C8-C9-O10 -132°", "relative_energy_kj_per_mol": 3.18}
{"conformer": "5", "shape": "C1-C2-C3-C4 120°; C2-C3-C4-F5 52°; C2-C3-O6-C7 67°; C3-O6-C7-C8 -164°; C7-C8-C9-O10 140°", "relative_energy_kj_per_mol": 3.18}

C=C[C@@H](CF)O/C=C\Cc1ccccc1

{"conformer": "1", "shape": "C1-C2-C3-C4 115°; C2-C3-C4-F5 -174°; C2-C3-O6-C7 74°; C3-O6-C7-C8 -174°; C7-C8-C9-C10 -100°", "relative_energy_kj_per_mol": 0.00}
{"conformer": "2", "shape": "C1-C2-C3-C4 116°; C2-C3-C4-F5 53°; C2-C3-O6-C7 64°; C3-O6-C7-C8 -148°; C7-C8-C9-C10 78°", "relative_energy_kj_per_mol": 1.49}
{"conformer": "3", "shape": "C1-C2-C3-C4 -122°; C2-C3-C4-F5 -64°; C2-C3-O6-C7 157°; C3-O6-C7-C8 160°; C7-C8-C9-C10 101°", "relative_energy_kj_per_mol": 1.65}
{"conformer": "4", "shape": "C1-C2-C3-C4 117°; C2-C3-C4-F5 52°; C2-C3-O6-C7 67°; C3-O6-C7-C8 -167°; C7-C8-C9-C10 108°", "relative_energy_kj_per_mol": 2.20}
{"conformer": "5", "shape": "C1-C2-C3-C4 110°; C2-C3-C4-F5 53°; C2-C3-O6-C7 163°; C3-O6-C7-C8 141°; C7-C8-C9-C10 -115°", "relative_energy_kj_per_mol": 2.94}

C=C[C@@H](CF)O/C=C/Cl

{"conformer": "1", "shape": "C1-C2-C3-C4 107°; C2-C3-C4-F5 -64°; C2-C3-O6-C7 76°; C3-O6-C7-C8 -2°", "relative_energy_kj_per_mol": 0.00}
{"conformer": "2", "shape": "C1-C2-C3-C4 -119°; C2-C3-C4-F5 -171°; C2-C3-O6-C7 158°; C3-O6-C7-C8 167°", "relative_energy_kj_per_mol": 2.20}
{"conformer": "3", "shape": "C1-C2-C3-C4 120°; C2-C3-C4-F5 52°; C2-C3-O6-C7 67°; C3-O6-C7-C8 171°", "relative_energy_kj_per_mol": 3.00}
{"conformer": "4", "shape": "C1-C2-C3-C4 -124°; C2-C3-C4-F5 -68°; C2-C3-O6-C7 156°; C3-O6-C7-C8 2°", "relative_energy_kj_per_mol": 3.09}
{"conformer": "5", "shape": "C1-C2-C3-C4 106°; C2-C3-C4-F5 -177°; C2-C3-O6-C7 157°; C3-O6-C7-C8 170°", "relative_energy_kj_per_mol": 4.27}

C=C[C@@H](CF)O/C=C/OC(C)=O

{"conformer": "1", "shape": "C1-C2-C3-C4 109°; C2-C3-C4-F5 53°; C2-C3-O6-C7 75°; C3-O6-C7-C8 0°; C7-C8-O9-C10 -175°", "relative_energy_kj_per_mol": 0.00}
{"conformer": "2", "shape": "C1-C2-C3-C4 -124°; C2-C3-C4-F5 -66°; C2-C3-O6-C7 156°; C3-O6-C7-C8 2°; C7-C8-O9-C10 -172°", "relative_energy_kj_per_mol": 3.55}
{"conformer": "3", "shape": "C1-C2-C3-C4 -119°; C2-C3-C4-F5 -171°; C2-C3-O6-C7 151°; C3-O6-C7-C8 -161°; C7-C8-O9-C10 180°", "relative_energy_kj_per_mol": 4.17}
{"conformer": "4", "shape": "C1-C2-C3-C4 110°; C2-C3-C4-F5 -68°; C2-C3-O6-C7 160°; C3-O6-C7-C8 147°; C7-C8-O9-C10 176°", "relative_energy_kj_per_mol": 7.33}
{"conformer": "5", "shape": "C1-C2-C3-C4 13°; C2-C3-C4-F5 -73°; C2-C3-O6-C7 157°; C3-O6-C7-C8 147°; C7-C8-O9-C10 177°", "relative_energy_kj_per_mol": 8.79}

C=C[C@@H](CF)O/C=C\OC(C)=O

{"conformer": "1", "shape": "C1-C2-C3-C4 -118°; C2-C3-C4-F5 -170°; C2-C3-O6-C7 156°; C3-O6-C7-C8 -178°; C7-C8-O9-C10 -178°", "relative_energy_kj_per_mol": 0.00}
{"conformer": "2", "shape": "C1-C2-C3-C4 118°; C2-C3-C4-F5 52°; C2-C3-O6-C7 67°; C3-O6-C7-C8 168°; C7-C8-O9-C10 -178°", "relative_energy_kj_per_mol": 1.56}
{"conformer": "3", "shape": "C1-C2-C3-C4 106°; C2-C3-C4-F5 -177°; C2-C3-O6-C7 155°; C3-O6-C7-C8 178°; C7-C8-O9-C10 177°", "relative_energy_kj_per_mol": 2.88}
{"conformer": "4", "shape": "C1-C2-C3-C4 -124°; C2-C3-C4-F5 -69°; C2-C3-O6-C7 159°; C3-O6-C7-C8 0°; C7-C8-O9-C10 174°", "relative_energy_kj_per_mol": 4.23}
{"conformer": "5", "shape": "C1-C2-C3-C4 -126°; C2-C3-C4-F5 -65°; C2-C3-O6-C7 159°; C3-O6-C7-C8 149°; C7-C8-O9-C10 -64°", "relative_energy_kj_per_mol": 4.85}